Computed conformers (gas phase, atoms numbered as in the SMILES, hydrogens last, machine-learned potential, ±0.004 eV)

**CSCCc1cccc(O)c1**

conformer: shape | energy above the lowest (eV)
1: C1-S2-C3-C4 -90°; S2-C3-C4-C5 63°; C3-C4-C5-C6 77°; C8-C9-O10-H22 -180° | 0.000
2: C1-S2-C3-C4 88°; S2-C3-C4-C5 -65°; C3-C4-C5-C6 103°; C8-C9-O10-H22 0° | 0.011
3: C1-S2-C3-C4 -71°; S2-C3-C4-C5 -179°; C3-C4-C5-C6 90°; C8-C9-O10-H22 0° | 0.022
4: C1-S2-C3-C4 72°; S2-C3-C4-C5 -180°; C3-C4-C5-C6 89°; C8-C9-O10-H22 1° | 0.024
5: C1-S2-C3-C4 -71°; S2-C3-C4-C5 -179°; C3-C4-C5-C6 87°; C8-C9-O10-H22 180° | 0.029

**CSCCc1cccc(S(C)(=O)=O)c1**

1: C1-S2-C3-C4 91°; S2-C3-C4-C5 -62°; C3-C4-C5-C6 101°; C8-C9-S10-C11 90° | 0.000
2: C1-S2-C3-C4 69°; S2-C3-C4-C5 63°; C3-C4-C5-C6 85°; C8-C9-S10-C11 -93° | 0.005
3: C1-S2-C3-C4 -91°; S2-C3-C4-C5 61°; C3-C4-C5-C6 78°; C8-C9-S10-C11 -98° | 0.008
4: C1-S2-C3-C4 70°; S2-C3-C4-C5 178°; C3-C4-C5-C6 -92°; C8-C9-S10-C11 85° | 0.030
5: C1-S2-C3-C4 -73°; S2-C3-C4-C5 -180°; C3-C4-C5-C6 -91°; C8-C9-S10-C11 -92° | 0.034

**CSc1cccc(CCBr)c1**

1: C1-S2-C3-C4 3°; C6-C7-C8-C9 -86°; C7-C8-C9-Br10 180° | 0.000
2: C1-S2-C3-C4 59°; C6-C7-C8-C9 90°; C7-C8-C9-Br10 -180° | 0.046
3: C1-S2-C3-C4 126°; C6-C7-C8-C9 87°; C7-C8-C9-Br10 -180° | 0.046
4: C1-S2-C3-C4 -125°; C6-C7-C8-C9 82°; C7-C8-C9-Br10 66° | 0.047
5: C1-S2-C3-C4 102°; C6-C7-C8-C9 87°; C7-C8-C9-Br10 -179° | 0.051